Electron affinities of radicals, computed (isolated molecules, 298.15 K, machine-learned potential, ±2 kJ/mol)

radical,anion,electron affinity (kJ/mol)
C#Cc1cccc(C(C)(C)C)c1C([CH2])=O,C#Cc1cccc(C(C)(C)C)c1C([CH2-])=O,210
C#Cc1c(Br)cccc1C([CH2])=O,C#Cc1c(Br)cccc1C([CH2-])=O,215
C#Cc1cccc(C=O)c1[NH],C#Cc1cccc(C=O)c1[NH-],242
C#Cc1c(CO)cccc1S([CH2])(=O)=O,C#Cc1c(CO)cccc1S([CH2-])(=O)=O,247
C#Cc1c(C[O])cccc1S(C)(=O)=O,C#Cc1c(C[O-])cccc1S(C)(=O)=O,251
[C]#Cc1c(C2CC2)cccc1N(C)C,[C-]#Cc1c(C2CC2)cccc1N(C)C,287
[C]#Cc1c(C2CC2)cccc1C(C)(C)C,[C-]#Cc1c(C2CC2)cccc1C(C)(C)C,311
[C]#Cc1cccc(C(C)C)c1C#C,[C-]#Cc1cccc(C(C)C)c1C#C,313
[C]#Cc1cccc(C)c1Cl,[C-]#Cc1cccc(C)c1Cl,319
[C]#Cc1c(C#C)cccc1C(C)C,[C-]#Cc1c(C#C)cccc1C(C)C,320
[C]#Cc1cccc(C=O)c1N,[C-]#Cc1cccc(C=O)c1N,322
[C]#Cc1cccc(C(C)(C)C)c1C(C)=O,[C-]#Cc1cccc(C(C)(C)C)c1C(C)=O,335
C#Cc1c(C([O])=O)cccc1C(C)(C)C,C#Cc1c(C(=O)[O-])cccc1C(C)(C)C,340
[C]#Cc1c(C#N)cccc1C(C)C,[C-]#Cc1c(C#N)cccc1C(C)C,352
C#Cc1cccc(C#C)c1C([O])=O,C#Cc1cccc(C#C)c1C(=O)[O-],355
[C]#Cc1cccc(C=O)c1C(=O)OC,[C-]#Cc1cccc(C=O)c1C(=O)OC,357
[C]#Cc1c(Br)cccc1C(C)=O,[C-]#Cc1c(Br)cccc1C(C)=O,363
[C]#Cc1cccc(C#C)c1C(=O)O,[C-]#Cc1cccc(C#C)c1C(=O)O,393
[C]#Cc1c(CO)cccc1S(C)(=O)=O,[C-]#Cc1c(CO)cccc1S(C)(=O)=O,397
[C]#Cc1c(C(=O)O)cccc1C(C)(C)C,[C-]#Cc1c(C(=O)O)cccc1C(C)(C)C,402